Calculated conformers (isolated molecules, atoms numbered as in the SMILES, hydrogens last, ±0.4 kJ/mol):

O=C(O)[C@](COC1CCCC1)(Nc1ncn[nH]1)c1cc[nH]n1

{"conformer": "1", "shape": "O1-C2-O3-H23 1°; O1-C2-C4-C5 135°; C2-C4-C5-O6 -173°; C4-C5-O6-C7 -165°; C5-O6-C7-C8 82°; hydrogen bond N12-H···O1 2.10 Å; hydrogen bond N17-H···O6 1.94 Å", "energy_above_the_lowest_kj_per_mol": 0.00}
{"conformer": "2", "shape": "O1-C2-O3-H23 180°; O1-C2-C4-C5 -56°; C2-C4-C5-O6 -50°; C4-C5-O6-C7 155°; C5-O6-C7-C8 -79°; hydrogen bond N12-H···N22 2.07 Å; hydrogen bond N17-H···O6 1.89 Å", "energy_above_the_lowest_kj_per_mol": 6.99}
{"conformer": "3", "shape": "O1-C2-O3-H23 -178°; O1-C2-C4-C5 -11°; C2-C4-C5-O6 -171°; C4-C5-O6-C7 179°; C5-O6-C7-C8 -79°; hydrogen bond O3-H···N14 1.74 Å; hydrogen bond N12-H···O6 2.06 Å", "energy_above_the_lowest_kj_per_mol": 10.58}
{"conformer": "4", "shape": "O1-C2-O3-H23 -2°; O1-C2-C4-C5 118°; C2-C4-C5-O6 -59°; C4-C5-O6-C7 -131°; C5-O6-C7-C8 -80°; hydrogen bond N17-H···N22 2.07 Å", "energy_above_the_lowest_kj_per_mol": 11.09}
{"conformer": "5", "shape": "O1-C2-O3-H23 -2°; O1-C2-C4-C5 -39°; C2-C4-C5-O6 177°; C4-C5-O6-C7 153°; C5-O6-C7-C8 -79°; hydrogen bond N17-H···O6 2.01 Å", "energy_above_the_lowest_kj_per_mol": 16.53}

CO/C(=C(/C)B(O)O)c1nnccc1C

{"conformer": "1", "shape": "C1-O2-C3-C4 -132°; C3-C4-B6-O7 -3°; C4-B6-O7-H22 -1°; C4-B6-O8-H23 180°; O2-C3-C9-N10 -110°", "energy_above_the_lowest_kj_per_mol": 0.00}
{"conformer": "2", "shape": "C1-O2-C3-C4 -136°; C3-C4-B6-O7 -1°; C4-B6-O7-H22 -1°; C4-B6-O8-H23 -180°; O2-C3-C9-N10 -104°", "energy_above_the_lowest_kj_per_mol": 0.11}
{"conformer": "3", "shape": "C1-O2-C3-C4 -135°; C3-C4-B6-O7 -5°; C4-B6-O7-H22 0°; C4-B6-O8-H23 -1°; O2-C3-C9-N10 -115°", "energy_above_the_lowest_kj_per_mol": 10.47}
{"conformer": "4", "shape": "C1-O2-C3-C4 113°; C3-C4-B6-O7 -63°; C4-B6-O7-H22 -179°; C4-B6-O8-H23 -4°; O2-C3-C9-N10 129°", "energy_above_the_lowest_kj_per_mol": 24.68}

C#Cc1cc(C(=O)c2nn[nH]n2)cc(O)c1N(C)C

{"conformer": "1", "shape": "C4-C5-C6-O7 165°; C5-C6-C8-N9 -30°; C13-C14-O15-H24 -180°; C14-C16-N17-C18 -117°", "energy_above_the_lowest_kj_per_mol": 0.00}
{"conformer": "2", "shape": "C4-C5-C6-O7 14°; C5-C6-C8-N9 29°; C13-C14-O15-H24 180°; C14-C16-N17-C18 117°", "energy_above_the_lowest_kj_per_mol": 0.51}
{"conformer": "3", "shape": "C4-C5-C6-O7 16°; C5-C6-C8-N9 -152°; C13-C14-O15-H24 179°; C14-C16-N17-C18 -113°", "energy_above_the_lowest_kj_per_mol": 2.72}
{"conformer": "4", "shape": "C4-C5-C6-O7 161°; C5-C6-C8-N9 151°; C13-C14-O15-H24 180°; C14-C16-N17-C18 115°", "energy_above_the_lowest_kj_per_mol": 2.76}

CS(=O)(=O)[C@H](O)c1c(F)c[nH]c1SC(F)(F)F

{"conformer": "1", "shape": "C1-S2-C5-O6 -61°; S2-C5-O6-H22 -67°; S2-C5-C7-C8 88°; N11-C12-S13-C14 81°; C12-S13-C14-F15 -180°", "energy_above_the_lowest_kj_per_mol": 0.00}
{"conformer": "2", "shape": "C1-S2-C5-O6 -57°; S2-C5-O6-H22 -71°; S2-C5-C7-C8 -96°; N11-C12-S13-C14 -73°; C12-S13-C14-F15 -59°", "energy_above_the_lowest_kj_per_mol": 1.13}
{"conformer": "3", "shape": "C1-S2-C5-O6 68°; S2-C5-O6-H22 51°; S2-C5-C7-C8 86°; N11-C12-S13-C14 82°; C12-S13-C14-F15 -59°", "energy_above_the_lowest_kj_per_mol": 1.46}
{"conformer": "4", "shape": "C1-S2-C5-O6 71°; S2-C5-O6-H22 45°; S2-C5-C7-C8 -89°; N11-C12-S13-C14 58°; C12-S13-C14-F15 177°; hydrogen bond O6-H···O4 2.26 Å", "energy_above_the_lowest_kj_per_mol": 10.06}